Torsional profiles, computed (isolated molecules, the rest relaxed at each angle, atoms numbered as in the SMILES, hydrogens last, ±0.1 kcal/mol)

CS[C@@](C)(O)C#N

| C1-S2-C3-C4 angle (degrees) | relative energy (kcal/mol) |
| --- | --- |
| 0 | 4.6 |
| 30 | 3.7 |
| 60 | 0.8 |
| 90 | 0.7 |
| 120 | 1.9 |
| 150 | 0.8 |
| 180 | 0.0 |
| 210 | 2.2 |
| 240 | 4.6 |
| 270 | 2.4 |
| 300 | 0.1 |
| 330 | 1.8 |

C#CCCC#CBr

| C2-C3-C4-C5 angle (degrees) | relative energy (kcal/mol) |
| --- | --- |
| 0 | 5.2 |
| 30 | 3.0 |
| 60 | 0.7 |
| 90 | 2.0 |
| 120 | 3.6 |
| 150 | 1.7 |
| 180 | 0.0 |
| 210 | 1.7 |
| 240 | 3.6 |
| 270 | 2.0 |
| 300 | 0.7 |
| 330 | 3.0 |

C[C@@H](O)c1ccc(Cl)cc1

| C1-C2-C4-C5 angle (degrees) | relative energy (kcal/mol) |
| --- | --- |
| 0 | 2.5 |
| 30 | 3.2 |
| 60 | 1.2 |
| 90 | 0.1 |
| 120 | 0.3 |
| 150 | 1.4 |
| 180 | 2.5 |
| 210 | 3.1 |
| 240 | 1.2 |
| 270 | 0.1 |
| 300 | 0.3 |
| 330 | 1.5 |

O=[N+]([O-])c1ccc(-c2cccs2)cc1

| O1-N2-C4-C5 angle (degrees) | relative energy (kcal/mol) |
| --- | --- |
| 0 | 0.0 |
| 30 | 1.0 |
| 60 | 3.9 |
| 90 | 5.8 |
| 120 | 3.8 |
| 150 | 1.0 |
| 180 | 0.0 |
| 210 | 1.0 |
| 240 | 3.8 |
| 270 | 5.8 |
| 300 | 3.9 |
| 330 | 1.0 |

SC1=NCCO1

| H7-S1-C2-N3 angle (degrees) | relative energy (kcal/mol) |
| --- | --- |
| 0 | 0.0 |
| 30 | 1.1 |
| 60 | 3.8 |
| 90 | 5.1 |
| 120 | 3.3 |
| 150 | 1.0 |
| 180 | 0.3 |
| 210 | 1.0 |
| 240 | 3.3 |
| 270 | 5.1 |
| 300 | 3.8 |
| 330 | 1.1 |